Enthalpies of homolysis (computed, gas phase, 298.15 K, machine-learned potential, ±2 kJ/mol):

FC(F)(F)c1nccc(C2CC2)n1:

{"bond": "C-H", "radicals_formed": "FC(F)(F)c1nccc([C]2CC2)n1 + [H] (hydrogen atom)", "enthalpy_of_homolysis_kj_per_mol": 428}
{"bond": "C-C", "radicals_formed": "F[C](F)F + [c]1nccc(C2CC2)n1", "enthalpy_of_homolysis_kj_per_mol": 433}
{"bond": "C-H", "radicals_formed": "FC(F)(F)c1n[c]cc(C2CC2)n1 + [H] (hydrogen atom)", "enthalpy_of_homolysis_kj_per_mol": 451}
{"bond": "C-H", "radicals_formed": "FC(F)(F)c1nccc(C2[CH]C2)n1 + [H] (hydrogen atom)", "enthalpy_of_homolysis_kj_per_mol": 457}
{"bond": "C-C", "radicals_formed": "FC(F)(F)c1n[c]ccn1 + [CH]1CC1", "enthalpy_of_homolysis_kj_per_mol": 475}
{"bond": "C-H", "radicals_formed": "FC(F)(F)c1nc[c]c(C2CC2)n1 + [H] (hydrogen atom)", "enthalpy_of_homolysis_kj_per_mol": 480}
{"bond": "C-F", "radicals_formed": "[F] (fluorine atom) + F[C](F)c1nccc(C2CC2)n1", "enthalpy_of_homolysis_kj_per_mol": 495}

FC(F)(F)c1ncccn1:

{"bond": "C-C", "radicals_formed": "F[C](F)F + [c]1ncccn1", "enthalpy_of_homolysis_kj_per_mol": 432}
{"bond": "C-H", "radicals_formed": "FC(F)(F)c1n[c]ccn1 + [H] (hydrogen atom)", "enthalpy_of_homolysis_kj_per_mol": 451}
{"bond": "C-H", "radicals_formed": "FC(F)(F)c1nc[c]cn1 + [H] (hydrogen atom)", "enthalpy_of_homolysis_kj_per_mol": 481}
{"bond": "C-F", "radicals_formed": "[F] (fluorine atom) + F[C](F)c1ncccn1", "enthalpy_of_homolysis_kj_per_mol": 492}

FC(F)c1ccncn1:

{"bond": "C-H", "radicals_formed": "F[C](F)c1ccncn1 + [H] (hydrogen atom)", "enthalpy_of_homolysis_kj_per_mol": 396}
{"bond": "C-C", "radicals_formed": "F[CH]F + [c]1ccncn1", "enthalpy_of_homolysis_kj_per_mol": 418}
{"bond": "C-F", "radicals_formed": "[F] (fluorine atom) + F[CH]c1ccncn1", "enthalpy_of_homolysis_kj_per_mol": 448}
{"bond": "C-H", "radicals_formed": "FC(F)c1c[c]ncn1 + [H] (hydrogen atom)", "enthalpy_of_homolysis_kj_per_mol": 450}
{"bond": "C-H", "radicals_formed": "FC(F)c1ccn[c]n1 + [H] (hydrogen atom)", "enthalpy_of_homolysis_kj_per_mol": 458}
{"bond": "C-H", "radicals_formed": "FC(F)c1[c]cncn1 + [H] (hydrogen atom)", "enthalpy_of_homolysis_kj_per_mol": 483}

FC(F)c1nccc(-c2ccncc2)n1:

{"bond": "C-H", "radicals_formed": "F[C](F)c1nccc(-c2ccncc2)n1 + [H] (hydrogen atom)", "enthalpy_of_homolysis_kj_per_mol": 395}
{"bond": "C-C", "radicals_formed": "F[CH]F + [c]1nccc(-c2ccncc2)n1", "enthalpy_of_homolysis_kj_per_mol": 423}
{"bond": "C-F", "radicals_formed": "[F] (fluorine atom) + F[CH]c1nccc(-c2ccncc2)n1", "enthalpy_of_homolysis_kj_per_mol": 449}
{"bond": "C-H", "radicals_formed": "FC(F)c1nccc(-c2c[c]ncc2)n1 + [H] (hydrogen atom)", "enthalpy_of_homolysis_kj_per_mol": 451}
{"bond": "C-H", "radicals_formed": "FC(F)c1n[c]cc(-c2ccncc2)n1 + [H] (hydrogen atom)", "enthalpy_of_homolysis_kj_per_mol": 452}
{"bond": "C-H", "radicals_formed": "FC(F)c1nccc(-c2[c]cncc2)n1 + [H] (hydrogen atom)", "enthalpy_of_homolysis_kj_per_mol": 469}
{"bond": "C-H", "radicals_formed": "FC(F)c1nc[c]c(-c2ccncc2)n1 + [H] (hydrogen atom)", "enthalpy_of_homolysis_kj_per_mol": 475}
{"bond": "C-C", "radicals_formed": "FC(F)c1n[c]ccn1 + [c]1ccncc1", "enthalpy_of_homolysis_kj_per_mol": 476}

FCc1ccncn1:

{"bond": "C-H", "radicals_formed": "F[CH]c1ccncn1 + [H] (hydrogen atom)", "enthalpy_of_homolysis_kj_per_mol": 374}
{"bond": "C-C", "radicals_formed": "[CH2]F + [c]1ccncn1", "enthalpy_of_homolysis_kj_per_mol": 419}
{"bond": "C-F", "radicals_formed": "[F] (fluorine atom) + [CH2]c1ccncn1", "enthalpy_of_homolysis_kj_per_mol": 424}
{"bond": "C-H", "radicals_formed": "FCc1c[c]ncn1 + [H] (hydrogen atom)", "enthalpy_of_homolysis_kj_per_mol": 448}
{"bond": "C-H", "radicals_formed": "FCc1ccn[c]n1 + [H] (hydrogen atom)", "enthalpy_of_homolysis_kj_per_mol": 456}
{"bond": "C-H", "radicals_formed": "FCc1[c]cncn1 + [H] (hydrogen atom)", "enthalpy_of_homolysis_kj_per_mol": 483}

FCc1ncccn1:

{"bond": "C-H", "radicals_formed": "F[CH]c1ncccn1 + [H] (hydrogen atom)", "enthalpy_of_homolysis_kj_per_mol": 370}
{"bond": "C-F", "radicals_formed": "[F] (fluorine atom) + [CH2]c1ncccn1", "enthalpy_of_homolysis_kj_per_mol": 415}
{"bond": "C-C", "radicals_formed": "[CH2]F + [c]1ncccn1", "enthalpy_of_homolysis_kj_per_mol": 418}
{"bond": "C-H", "radicals_formed": "FCc1n[c]ccn1 + [H] (hydrogen atom)", "enthalpy_of_homolysis_kj_per_mol": 447}
{"bond": "C-H", "radicals_formed": "FCc1nc[c]cn1 + [H] (hydrogen atom)", "enthalpy_of_homolysis_kj_per_mol": 479}

Fc1ccc(-c2ccncn2)cc1:

{"bond": "C-H", "radicals_formed": "Fc1ccc(-c2c[c]ncn2)cc1 + [H] (hydrogen atom)", "enthalpy_of_homolysis_kj_per_mol": 448}
{"bond": "C-H", "radicals_formed": "Fc1ccc(-c2ccn[c]n2)cc1 + [H] (hydrogen atom)", "enthalpy_of_homolysis_kj_per_mol": 454}
{"bond": "C-H", "radicals_formed": "Fc1c[c]c(-c2ccncn2)cc1 + [H] (hydrogen atom)", "enthalpy_of_homolysis_kj_per_mol": 468}
{"bond": "C-H", "radicals_formed": "Fc1ccc(-c2[c]cncn2)cc1 + [H] (hydrogen atom)", "enthalpy_of_homolysis_kj_per_mol": 471}
{"bond": "C-C", "radicals_formed": "Fc1cc[c]cc1 + [c]1ccncn1", "enthalpy_of_homolysis_kj_per_mol": 481}
{"bond": "C-H", "radicals_formed": "Fc1[c]cc(-c2ccncn2)cc1 + [H] (hydrogen atom)", "enthalpy_of_homolysis_kj_per_mol": 482}
{"bond": "C-F", "radicals_formed": "[F] (fluorine atom) + [c]1ccc(-c2ccncn2)cc1", "enthalpy_of_homolysis_kj_per_mol": 530}

Fc1ccc(-c2nccc(-c3cccs3)n2)cc1:

{"bond": "C-H", "radicals_formed": "Fc1ccc(-c2n[c]cc(-c3cccs3)n2)cc1 + [H] (hydrogen atom)", "enthalpy_of_homolysis_kj_per_mol": 446}
{"bond": "C-H", "radicals_formed": "Fc1c[c]c(-c2nccc(-c3cccs3)n2)cc1 + [H] (hydrogen atom)", "enthalpy_of_homolysis_kj_per_mol": 478}
{"bond": "C-H", "radicals_formed": "Fc1ccc(-c2nc[c]c(-c3cccs3)n2)cc1 + [H] (hydrogen atom)", "enthalpy_of_homolysis_kj_per_mol": 479}
{"bond": "C-H", "radicals_formed": "Fc1[c]cc(-c2nccc(-c3cccs3)n2)cc1 + [H] (hydrogen atom)", "enthalpy_of_homolysis_kj_per_mol": 482}
{"bond": "C-H", "radicals_formed": "Fc1ccc(-c2nccc(-c3[c]ccs3)n2)cc1 + [H] (hydrogen atom)", "enthalpy_of_homolysis_kj_per_mol": 482}
{"bond": "C-H", "radicals_formed": "Fc1ccc(-c2nccc(-c3c[c]cs3)n2)cc1 + [H] (hydrogen atom)", "enthalpy_of_homolysis_kj_per_mol": 484}
{"bond": "C-H", "radicals_formed": "Fc1ccc(-c2nccc(-c3cc[c]s3)n2)cc1 + [H] (hydrogen atom)", "enthalpy_of_homolysis_kj_per_mol": 492}
{"bond": "C-C", "radicals_formed": "Fc1cc[c]cc1 + [c]1nccc(-c2cccs2)n1", "enthalpy_of_homolysis_kj_per_mol": 499}
{"bond": "C-C", "radicals_formed": "Fc1ccc(-c2n[c]ccn2)cc1 + [c]1cccs1", "enthalpy_of_homolysis_kj_per_mol": 504}
{"bond": "C-F", "radicals_formed": "[F] (fluorine atom) + [c]1ccc(-c2nccc(-c3cccs3)n2)cc1", "enthalpy_of_homolysis_kj_per_mol": 531}